Distorted molecules: computed forces (eV/Å, ±0.009) and positions (Å); atoms in the order of the SMILES, hydrogens last

## C=C/N=C\C=C/c1ccncc1

Energy above the relaxed shape: 0.346 eV

atom Fx Fy Fz x y z
C1 2.540 -1.608 -0.539 3.965 -2.430 -1.076
C2 -1.438 0.816 0.070 2.763 -2.054 -0.744
N3 0.401 0.215 0.165 2.449 -0.691 -0.743
C4 -0.503 -2.028 -0.309 1.241 -0.293 -0.632
C5 0.820 1.251 0.533 0.032 -1.147 -0.677
C6 -1.527 -1.026 -0.456 -1.169 -0.711 -0.296
C7 1.797 0.151 0.985 -1.553 0.554 0.313
C8 -2.353 0.577 -0.569 -2.718 1.194 -0.028
C9 1.479 -1.312 0.867 -3.068 2.429 0.551
N10 -1.538 0.488 -1.169 -2.303 3.010 1.504
C11 2.865 -0.859 1.067 -1.202 2.396 1.810
C12 -1.590 0.771 -0.777 -0.736 1.169 1.291
H13 -0.328 0.791 -0.040 4.246 -3.501 -1.071
H14 -0.306 0.064 0.145 4.755 -1.741 -1.362
H15 -0.365 -0.093 0.248 2.031 -2.804 -0.504
H16 -0.112 1.410 0.080 1.068 0.740 -0.587
H17 0.149 -0.685 -0.360 0.097 -2.127 -1.073
H18 0.363 0.457 0.226 -2.006 -1.400 -0.514
H19 0.923 0.574 0.442 -3.466 0.694 -0.694
H20 -0.884 0.411 -0.449 -3.984 2.910 0.357
H21 -0.635 -0.226 -0.285 -0.528 2.893 2.533
H22 0.242 -0.138 0.123 0.183 0.737 1.631

## C=Cc1ncccn1

Energy above the relaxed shape: 0.302 eV

atom Fx Fy Fz x y z
C1 2.202 -3.275 0.367 0.071 -1.740 2.117
C2 -1.735 3.150 -0.732 -0.444 -0.634 1.732
C3 0.605 -0.103 -2.145 -0.207 0.005 0.444
N4 -0.094 -1.338 2.564 -0.848 1.159 0.146
C5 -0.970 2.035 -1.078 -0.607 1.680 -1.009
C6 0.631 1.224 -2.437 0.196 1.107 -1.953
C7 0.615 -1.291 1.156 0.813 -0.052 -1.637
N8 -0.369 -0.212 1.215 0.625 -0.611 -0.442
H9 -0.186 -0.102 0.213 -0.106 -2.149 3.092
H10 -0.386 0.273 0.342 0.769 -2.287 1.465
H11 -0.075 0.155 0.139 -1.135 -0.094 2.359
H12 0.368 -0.545 -0.115 -1.120 2.640 -1.193
H13 -0.361 -0.189 0.734 0.405 1.579 -2.930
H14 -0.244 0.219 -0.221 1.530 -0.580 -2.259